## Calculated bonds broken and formed (gas phase, 298.15 K, bond dissociation enthalpies in kJ/mol, machine-learned potential, ±2 kJ/mol)

C#CCC1CC1C=C + ClCl → Cl + C#CC(Cl)C1CC1C=C; broken H-C in C#CCC1CC1C=C 359.0, Cl-Cl in ClCl 242.0; formed H-Cl in Cl 431.1, C-Cl in C#CC(Cl)C1CC1C=C 282.9; ΔH 601.0 - 714.0 = -113.0 kJ/mol

COc1ccc(C2(C)OCCO2)cc1 + Cl → COc1ccc(Cl)cc1 + CC1OCCO1; broken C-C in COc1ccc(C2(C)OCCO2)cc1 418.4, Cl-H in Cl 431.1; formed C-Cl in COc1ccc(Cl)cc1 408.1, C-H in CC1OCCO1 390.8; ΔH 849.5 - 798.9 = 50.6 kJ/mol

COC(=S)CN + S → COC(=S)CS + N; broken C-N in COC(=S)CN 312.3, S-H in S 380.5; formed C-S in COC(=S)CS 264.9, N-H in N 448.6; ΔH 692.8 - 713.5 = -20.7 kJ/mol

CN(CC(F)(F)F)C(=O)CCc1ccccc1 + Br → Brc1ccccc1 + CCC(=O)N(C)CC(F)(F)F; broken C-C in CN(CC(F)(F)F)C(=O)CCc1ccccc1 435.6, Br-H in Br 364.7; formed C-Br in Brc1ccccc1 343.3, C-H in CCC(=O)N(C)CC(F)(F)F 426.5; ΔH 800.3 - 769.8 = 30.5 kJ/mol

CCN(C)C(=O)CC(C)=O + [H][H] → CCNC + CC(=O)CC=O; broken N-C in CCN(C)C(=O)CC(C)=O 385.8, H-H in [H][H] 435.4; formed N-H in CCNC 392.8, C-H in CC(=O)CC=O 372.3; ΔH 821.2 - 765.1 = 56.1 kJ/mol

FCN=CCBr + O → OCC=NCF + Br; broken C-Br in FCN=CCBr 245.2, O-H in O 496.4; formed C-O in OCC=NCF 355.3, Br-H in Br 364.7; ΔH 741.6 - 720.0 = 21.6 kJ/mol